Bonds broken and formed, calculated (gas phase, 298.15 K, bond dissociation enthalpies in kJ/mol, ±1.8 kJ/mol)

C#CC(C)CC + Br (hydrogen bromide) -> CBr (bromomethane) + C#CCCC; broken C-C in C#CC(C)CC 328.8, Br-H in Br (hydrogen bromide) 364.7; formed C-Br in CBr (bromomethane) 293.5, C-H in C#CCCC 373.5; ΔH 693.5 - 667.0 = 26.5 kJ/mol